# Bond strengths, calculated (isolated molecules, 298.15 K, some bonds left out, ±2 kJ/mol)

## CN(C)C1CC(S)CO1

bond: radicals formed, bond dissociation enthalpy (kJ/mol)
C-H: CN(C)C1[CH]C(S)CO1 + [H], 411
C-H: [CH2]N(C)C1CC(S)CO1 + [H], 394
C-H: CN(C)C1CC(S)[CH]O1 + [H], 392
C-H: CN(C)C1C[C](S)CO1 + [H], 389
C-H: CN(C)[C]1CC(S)CO1 + [H], 386
S-H: CN(C)C1CC([S])CO1 + [H], 358
C-N: [CH3] + C[N]C1CC(S)CO1, 336
C-N: C[N]C + SC1C[CH]OC1, 333
C-S: CN(C)C1C[CH]CO1 + [SH], 305

## C#CCCC(O)(O)Br

C-H: [C]#CCCC(O)(O)Br + [H], 559
C-C: [C]#C + [CH2]CC(O)(O)Br, 519
C-H: C#CC[CH]C(O)(O)Br + [H], 420
C-O: C#CCC[C](O)Br + [OH], 413
C-H: C#C[CH]CC(O)(O)Br + [H], 376
C-C: C#CC[CH2] + O[C](O)Br, 376
C-C: C#C[CH2] + [CH2]C(O)(O)Br, 330
C-Br: C#CCC[C](O)O + [Br], 289